Isomers, computed (gas phase, 298.15 K):

**C4H7ClF2O2 (±0.4 kcal/mol)**

{"isomer": "OC(O)(CCl)CC(F)F", "relative_enthalpy_kcal_per_mol": 0.0}
{"isomer": "OC(O)(CCCl)C(F)F", "relative_enthalpy_kcal_per_mol": 2.1}
{"isomer": "FC(F)COCOCCl", "relative_enthalpy_kcal_per_mol": 26.6}

**C15H11F (±0.7 kcal/mol)**

{"isomer": "CC#Cc1ccc(-c2ccc(F)cc2)cc1", "relative_enthalpy_kcal_per_mol": 0.0}
{"isomer": "Fc1ccc(C=C=Cc2ccccc2)cc1", "relative_enthalpy_kcal_per_mol": 1.7}
{"isomer": "C#CCc1ccc(-c2ccc(F)cc2)cc1", "relative_enthalpy_kcal_per_mol": 6.7}
{"isomer": "C#CCc1cccc(-c2ccc(F)cc2)c1", "relative_enthalpy_kcal_per_mol": 7.0}
{"isomer": "Fc1ccc(C2=C[C@@H]2c2ccccc2)cc1", "relative_enthalpy_kcal_per_mol": 19.9}

**C4H6F2O (±0.17 kcal/mol)**

{"isomer": "CO[C@@]1(F)C[C@H]1F", "relative_enthalpy_kcal_per_mol": 0.0}
{"isomer": "CO[C@@]1(F)C[C@@H]1F", "relative_enthalpy_kcal_per_mol": 0.9}

**C8H12O (±0.4 kcal/mol)**

{"isomer": "C=C[C@@H]1CCCCC1=O", "relative_enthalpy_kcal_per_mol": 0.0}
{"isomer": "C=CCC(=C)COC=C", "relative_enthalpy_kcal_per_mol": 39.9}
{"isomer": "C#CCCOCC1CC1", "relative_enthalpy_kcal_per_mol": 62.3}

**C14H20S (±0.7 kcal/mol)**

{"isomer": "CC(C)(C)[C@@H]1CCc2ccccc2SC1", "relative_enthalpy_kcal_per_mol": 0.0}
{"isomer": "c1ccc(CCC[C@@H]2CCCCS2)cc1", "relative_enthalpy_kcal_per_mol": 1.3}
{"isomer": "CSc1cccc(/C=C/CC(C)(C)C)c1", "relative_enthalpy_kcal_per_mol": 12.1}
{"isomer": "CSC/C=C/c1cccc(C(C)(C)C)c1", "relative_enthalpy_kcal_per_mol": 12.9}
{"isomer": "C=CC[C@@H](CCSC)Cc1ccccc1", "relative_enthalpy_kcal_per_mol": 21.4}
{"isomer": "C(#C[C@@]12CC[C@@H]1CSC2)C1CCCCC1", "relative_enthalpy_kcal_per_mol": 50.4}

**C13H24O (±0.2 kcal/mol)**

{"isomer": "CC(C)(C)[C@@H]1CC[C@@H]2CCOCC[C@H]21", "relative_enthalpy_kcal_per_mol": 0.0}
{"isomer": "CC(C)(C)[C@@H]1CC[C@H]2CCOCC[C@H]21", "relative_enthalpy_kcal_per_mol": 1.2}
{"isomer": "CC(C)(C)[C@@H]1CC[C@@H]2CCOCC[C@@H]21", "relative_enthalpy_kcal_per_mol": 5.0}
{"isomer": "CC(C)(C)[C@@H]1CC[C@H]2CCOCC[C@@H]21", "relative_enthalpy_kcal_per_mol": 5.5}

**C6H10N2O2 (±0.2 kcal/mol)**

{"isomer": "CC(=O)N/N=C/C=C/CO", "relative_enthalpy_kcal_per_mol": 0.0}
{"isomer": "CC(=O)N/N=C\\C=C\\CO", "relative_enthalpy_kcal_per_mol": 1.9}
{"isomer": "CC(=O)N/N=C/C=C\\CO", "relative_enthalpy_kcal_per_mol": 2.0}
{"isomer": "CC(=O)N/N=C\\C=C/CO", "relative_enthalpy_kcal_per_mol": 4.0}

**C4H11N3O2 (±0.4 kcal/mol)**

{"isomer": "COCNC(=O)NCN", "relative_enthalpy_kcal_per_mol": 0.0}
{"isomer": "NCOC(=O)[C@@H](N)CN", "relative_enthalpy_kcal_per_mol": 0.3}
{"isomer": "CN(C)CNC[N+](=O)[O-]", "relative_enthalpy_kcal_per_mol": 78.5}